# Tautomeric equilibria (computed, isolated molecules, 298.15 K, machine-learned potential, ±0.5 kcal/mol)

| tautomer A | tautomer B | ΔH (A to B) (kcal/mol) | ΔG (A to B) (kcal/mol) |
| --- | --- | --- | --- |
| C=C(C)CC(=O)ON=CC | C=C(C)C=C(O)ON=CC | 17.5 | 17.9 |